# Bonds broken and formed (computed, gas phase, 298.15 K, bond dissociation enthalpies in kcal/mol, machine-learned potential, ±0.4 kcal/mol)

C1CN1 + F (hydrogen fluoride) → FC1CN1 + [H][H] (hydrogen); broken C-H in C1CN1 104.8, F-H in F (hydrogen fluoride) 136.3; formed C-F in FC1CN1 120.5, H-H in [H][H] (hydrogen) 104.1; ΔH 241.1 - 224.6 = 16.5 kcal/mol

O=Cc1ccc([N+](=O)[O-])cn1 + O (water) → O=Cc1cc(O)c([N+](=O)[O-])cn1 + [H][H] (hydrogen); broken C-H in O=Cc1ccc([N+](=O)[O-])cn1 115.5, O-H in O (water) 118.6; formed C-O in O=Cc1cc(O)c([N+](=O)[O-])cn1 119.3, H-H in [H][H] (hydrogen) 104.1; ΔH 234.1 - 223.4 = 10.7 kcal/mol

C=C=CCC=C + O (water) → C=CO (vinyl alcohol) + C=C=CC; broken C-C in C=C=CCC=C 87.4, O-H in O (water) 118.6; formed C-O in C=CO (vinyl alcohol) 109.7, C-H in C=C=CC 89.0; ΔH 206.0 - 198.7 = 7.3 kcal/mol